Computed heats of reaction (gas phase, 298.15 K, machine-learned potential, ±4 kJ/mol)

reaction: heat of reaction (kJ/mol), Gibbs energy of reaction (kJ/mol)
Sc1cccc(NCC2CC2)c1 + O[N+](=O)[O-] -> O=[N+]([O-])c1ccc(NCC2CC2)cc1S + O: -125, -116
Sc1cccc(NCC2CC2)c1 + ClCl -> Sc1cc(Cl)cc(NCC2CC2)c1 + Cl: -124, -122
Sc1cccc(NCC2CC2)c1 + C -> CC1CC1 + CNc1cccc(S)c1: 22, 13
Sc1cccc(NCC2CC2)c1 + ClCl -> Sc1cccc(NCC2CC2)c1Cl + Cl: -127, -123
Sc1cccc(NCc2ccccc2)c1 + ClCl -> Sc1cccc(NCc2ccccc2Cl)c1 + Cl: -126, -122
Sc1cccc(NCc2ccccc2)c1 + ClCl -> Sc1cc(Cl)cc(NCc2ccccc2)c1 + Cl: -124, -121
Sc1cccc(NCc2ccccc2)c1 + ClCl -> Sc1cccc(NC(Cl)c2ccccc2)c1 + Cl: -134, -133
Sc1cccc(NCc2ccccc2)c1 + O[N+](=O)[O-] -> O=[N+]([O-])c1cc(S)cc(NCc2ccccc2)c1 + O: -129, -122
c1cc(NCC2CC2)cc(C2CC2)c1 + O[N+](=O)[O-] -> O=[N+]([O-])c1ccc(NCC2CC2)cc1C1CC1 + O: -126, -118
c1cc(NCC2CC2)cc(C2CC2)c1 + ClCl -> Clc1ccc(C2CC2)cc1NCC1CC1 + Cl: -130, -127
c1cc(NCC2CC2)cc(C2CC2)c1 + ClCl -> Clc1ccc(NCC2CC2)cc1C1CC1 + Cl: -122, -119
c1cc(NCC2CC2)cc(C2CC2)c1 + [H][H] -> CC(C)c1cccc(NCC2CC2)c1: -153, -120
c1ccc(-c2cccc(NCC3CC3)c2)cc1 + C -> CC1CC1 + CNc1cccc(-c2ccccc2)c1: 22, 12
c1ccc(-c2cccc(NCC3CC3)c2)cc1 + ClCl -> ClC(Nc1cccc(-c2ccccc2)c1)C1CC1 + Cl: -142, -137
c1ccc(-c2cccc(NCC3CC3)c2)cc1 + O[N+](=O)[O-] -> O=[N+]([O-])c1cccc(-c2cccc(NCC3CC3)c2)c1 + O: -130, -122
c1ccc(-c2cccc(NCC3CC3)c2)cc1 + [H][H] -> CC(C)CNc1cccc(-c2ccccc2)c1: -157, -123